## Conformers of OC/C(=N/c1cnns1)c1sc(B(O)O)c(F)c1O (computed, isolated molecules, atoms numbered as in the SMILES, hydrogens last, ±0.1 kcal/mol)

conformer: shape | relative energy (kcal/mol)
- 1: H20-O1-C2-C3 -86°; O1-C2-C3-N4 -131°; C3-N4-C5-C6 -105°; C2-C3-C10-S11 -156°; S11-C12-B13-O14 1° | 0.00
- 2: H20-O1-C2-C3 -5°; O1-C2-C3-N4 4°; C3-N4-C5-C6 -143°; C2-C3-C10-S11 44°; S11-C12-B13-O14 179°; hydrogen bond O1-H···N4 2.01 Å | 1.36
- 3: H20-O1-C2-C3 -88°; O1-C2-C3-N4 -128°; C3-N4-C5-C6 156°; C2-C3-C10-S11 -60°; S11-C12-B13-O14 -179° | 1.42
- 4: H20-O1-C2-C3 72°; O1-C2-C3-N4 -125°; C3-N4-C5-C6 72°; C2-C3-C10-S11 -150°; S11-C12-B13-O14 -4° | 4.02
- 5: H20-O1-C2-C3 68°; O1-C2-C3-N4 -109°; C3-N4-C5-C6 146°; C2-C3-C10-S11 -41°; S11-C12-B13-O14 180° | 4.46